Computed proton affinities of Nc1cnsc1 (gas phase, 298.15 K, ±1.8 kJ/mol)

ion formed,atom,proton affinity (kJ/mol)
Nc1c[nH+]sc1,N,895.9
[NH3+]c1cnsc1,N,843.3